# Electron affinities of radicals (calculated, isolated molecules, 298.15 K, machine-learned potential, ±0.5 kcal/mol)

radical: anion, electron affinity (kcal/mol)
- [O]C(=O)Nc1ccc(Cl)cc1: O=C([O-])Nc1ccc(Cl)cc1, 91.9
- O=C(O)[N]c1ccc(Cl)cc1: O=C(O)[N-]c1ccc(Cl)cc1, 72.3
- [CH2]C(=O)Nc1nc(C(N)=O)c[nH]1: [CH2-]C(=O)Nc1nc(C(N)=O)c[nH]1, 58.2
- CC(=O)[N]c1nc(C(N)=O)c[nH]1: CC(=O)[N-]c1nc(C(N)=O)c[nH]1, 72.6
- CC(=O)Nc1nc(C([NH])=O)c[nH]1: CC(=O)Nc1nc(C([NH-])=O)c[nH]1, 63.4
- CC(=O)NC1=NC(C(N)=O)=C[N]1: CC(=O)Nc1nc(C(N)=O)c[n-]1, 72.4